Isomers (calculated, gas phase, 298.15 K, machine-learned potential, ±0.013 eV)

C13H20F2N4:

isomer,ΔH relative to the lowest isomer listed (eV)
FC(F)(CC[C@H]1CCC[C@H]2CCC[C@H]21)c1nnn[nH]1,0.000
FC(F)(CC[C@H]1CCC[C@H]2CCC[C@@H]21)c1nnn[nH]1,0.043
FC(F)(CC[C@H]1CCC[C@@H]2CCC[C@@H]21)c1nnn[nH]1,0.050
FC(F)(CC[C@H]1CCC[C@@H]2CCC[C@H]21)c1nnn[nH]1,0.100

C10H16FN5O3:

isomer,ΔH relative to the lowest isomer listed (eV)
C[C@]1(N(C[C@H](O)N(O)CN)c2cnc(F)nc2)CO1,0.000
C[C@]1(N(C[C@@H](O)N(O)CN)c2cnc(F)nc2)CO1,0.017